**Calculated bond strengths of Nc1cccc(-c2ccccc2)c1 (isolated molecules, 298.15 K, from a machine-learned potential, ±0.6 kcal/mol)**

bond	radicals formed	bond dissociation enthalpy (kcal/mol)
C-C	Nc1c[c]ccc1 + [c]1ccccc1	117.8
C-H	Nc1cc[c]c(-c2ccccc2)c1 + [H]	113.6
C-H	Nc1[c]ccc(-c2ccccc2)c1 + [H]	113.5
C-H	Nc1[c]c(-c2ccccc2)ccc1 + [H]	113.1
C-H	Nc1cccc(-c2cc[c]cc2)c1 + [H]	112.9
C-H	Nc1cccc(-c2c[c]ccc2)c1 + [H]	112.5
C-H	Nc1c[c]cc(-c2ccccc2)c1 + [H]	112.4
C-H	Nc1cccc(-c2[c]cccc2)c1 + [H]	112.4
C-N	[NH2] + [c]1cccc(-c2ccccc2)c1	104.1
N-H	[NH]c1cccc(-c2ccccc2)c1 + [H]	91.1